## Electron affinities of radicals (calculated, gas phase, 298.15 K, ±0.02 eV)

radical: anion | electron affinity (eV)
- [CH2]C(=O)c1ccnc(C=NO)n1: [CH2-]C(=O)c1ccnc(C=NO)n1 | 2.776
- CC(=O)c1ccnc(C=N[O])n1: CC(=O)c1ccnc(C=N[O-])n1 | 2.268
- [CH2]C(=O)c1ccncc1NC1(N)CCSC1: [CH2-]C(=O)c1ccncc1NC1(N)CCSC1 | 2.620
- CC(=O)c1ccncc1[N]C1(N)CCSC1: CC(=O)c1ccncc1[N-]C1(N)CCSC1 | 2.696
- CC(=O)c1ccncc1NC1([NH])CCSC1: CC(=O)c1ccncc1NC1([NH-])CCSC1 | 1.957
- [CH2]C(=O)c1ccnnc1: [CH2-]C(=O)c1ccnnc1 | 2.637
- [CH2]C(=O)c1ccnnn1: [CH2-]C(=O)c1ccnnn1 | 2.605